# Calculated conformers (gas phase, atoms numbered as in the SMILES, hydrogens last, ±0.4 kJ/mol)

## C#CCCO/C=C\Br

conformer: shape, relative energy (kJ/mol)
1: C2-C3-C4-O5 179°; C3-C4-O5-C6 174°; C4-O5-C6-C7 172°, 0.00
2: C2-C3-C4-O5 -178°; C3-C4-O5-C6 -78°; C4-O5-C6-C7 164°, 0.31
3: C2-C3-C4-O5 70°; C3-C4-O5-C6 -90°; C4-O5-C6-C7 173°, 2.30
4: C2-C3-C4-O5 68°; C3-C4-O5-C6 -167°; C4-O5-C6-C7 -165°, 3.92

## C#CCCO/C=C/C#N

1: C2-C3-C4-O5 -180°; C3-C4-O5-C6 180°; C4-O5-C6-C7 0°, 0.00
2: C2-C3-C4-O5 67°; C3-C4-O5-C6 -178°; C4-O5-C6-C7 0°, 3.02
3: C2-C3-C4-O5 179°; C3-C4-O5-C6 81°; C4-O5-C6-C7 1°, 4.63
4: C2-C3-C4-O5 67°; C3-C4-O5-C6 -90°; C4-O5-C6-C7 174°, 6.49
5: C2-C3-C4-O5 180°; C3-C4-O5-C6 -180°; C4-O5-C6-C7 179°, 7.26

## C#CCCO/C=C\C(C)=O

1: C2-C3-C4-O5 -180°; C3-C4-O5-C6 -176°; C4-O5-C6-C7 -177°; C6-C7-C8-C9 1°, 0.00
2: C2-C3-C4-O5 179°; C3-C4-O5-C6 80°; C4-O5-C6-C7 -171°; C6-C7-C8-C9 -1°, 0.15
3: C2-C3-C4-O5 -60°; C3-C4-O5-C6 -76°; C4-O5-C6-C7 162°; C6-C7-C8-C9 -2°, 1.45
4: C2-C3-C4-O5 -64°; C3-C4-O5-C6 178°; C4-O5-C6-C7 -175°; C6-C7-C8-C9 1°, 1.51
5: C2-C3-C4-O5 65°; C3-C4-O5-C6 -172°; C4-O5-C6-C7 177°; C6-C7-C8-C9 0°, 1.54

## C#CCCO/C=C\C(C)C

1: C2-C3-C4-O5 179°; C3-C4-O5-C6 76°; C4-O5-C6-C7 -158°; C6-C7-C8-C9 -117°, 0.00
2: C2-C3-C4-O5 -180°; C3-C4-O5-C6 -178°; C4-O5-C6-C7 -172°; C6-C7-C8-C9 -117°, 0.35
3: C2-C3-C4-O5 179°; C3-C4-O5-C6 176°; C4-O5-C6-C7 163°; C6-C7-C8-C9 -122°, 0.44
4: C2-C3-C4-O5 -58°; C3-C4-O5-C6 -69°; C4-O5-C6-C7 141°; C6-C7-C8-C9 -123°, 2.06
5: C2-C3-C4-O5 66°; C3-C4-O5-C6 -173°; C4-O5-C6-C7 -167°; C6-C7-C8-C9 -113°, 3.76

## C#CCCO/C=C/C1CCC1

1: C2-C3-C4-O5 180°; C3-C4-O5-C6 -179°; C4-O5-C6-C7 0°; C6-C7-C8-C9 -127°, 0.00
2: C2-C3-C4-O5 -180°; C3-C4-O5-C6 -76°; C4-O5-C6-C7 158°; C6-C7-C8-C9 -126°, 8.41
3: C2-C3-C4-O5 66°; C3-C4-O5-C6 79°; C4-O5-C6-C7 2°; C6-C7-C8-C9 128°, 8.74
4: C2-C3-C4-O5 -178°; C3-C4-O5-C6 80°; C4-O5-C6-C7 1°; C6-C7-C8-C9 -132°, 9.55
5: C2-C3-C4-O5 67°; C3-C4-O5-C6 -179°; C4-O5-C6-C7 -1°; C6-C7-C8-C9 58°, 14.00

## C#CCCO/C=C\C1CCC1

1: C2-C3-C4-O5 179°; C3-C4-O5-C6 77°; C4-O5-C6-C7 -165°; C6-C7-C8-C9 -124°, 0.00
2: C2-C3-C4-O5 -180°; C3-C4-O5-C6 -179°; C4-O5-C6-C7 -176°; C6-C7-C8-C9 -128°, 0.21
3: C2-C3-C4-O5 179°; C3-C4-O5-C6 78°; C4-O5-C6-C7 -160°; C6-C7-C8-C9 60°, 4.27
4: C2-C3-C4-O5 -178°; C3-C4-O5-C6 -77°; C4-O5-C6-C7 152°; C6-C7-C8-C9 -73°, 4.49
5: C2-C3-C4-O5 -180°; C3-C4-O5-C6 -77°; C4-O5-C6-C7 161°; C6-C7-C8-C9 -53°, 4.97